Proton affinities (computed, isolated molecules, 298.15 K, ±2 kJ/mol)

NC(=O)c1nc(N)c[nH]1:

ion formed	atom	proton affinity (kJ/mol)
NC(=O)c1[nH]cc(N)[nH+]1	N	914.0
NC(=[OH+])c1nc(N)c[nH]1	O	886.0
NC(=O)c1nc([NH3+])c[nH]1	N	874.0

NC(=O)c1nc([N+](=O)[O-])c[nH]1:

ion formed	atom	proton affinity (kJ/mol)
NC(=O)c1[nH]cc([N+](=O)[O-])[nH+]1	N	842.5
NC(=[OH+])c1nc([N+](=O)[O-])c[nH]1	O	816.3

NCc1c[nH]c(Br)n1:

ion formed	atom	proton affinity (kJ/mol)
NCc1c[nH]c(Br)[nH+]1	N	957.2
[NH3+]Cc1c[nH]c(Br)n1	N	945.6

NCc1c[nH]c(C(=O)O)n1:

ion formed	atom	proton affinity (kJ/mol)
NCc1c[nH]c(C(=O)O)[nH+]1	N	946.9
[NH3+]Cc1c[nH]c(C(=O)O)n1	N	933.2
NCc1c[nH]c(C(O)=[OH+])n1	O	836.5
NCc1c[nH]c(C(=O)[OH2+])n1	O	764.8

NCc1c[nH]c(C(F)(F)F)n1:

ion formed	atom	proton affinity (kJ/mol)
NCc1c[nH]c(C(F)(F)F)[nH+]1	N	932.5
[NH3+]Cc1c[nH]c(C(F)(F)F)n1	N	932.5

NCc1c[nH]c(C(N)=O)n1:

ion formed	atom	proton affinity (kJ/mol)
NCc1c[nH]c(C(N)=O)[nH+]1	N	940.7
NC(=O)c1nc(C[NH3+])c[nH]1	N	934.7
NCc1c[nH]c(C(N)=[OH+])n1	O	881.3

NCc1c[nH]c(C2CC2)n1:

ion formed	atom	proton affinity (kJ/mol)
NCc1c[nH]c(C2CC2)[nH+]1	N	998.8
[NH3+]Cc1c[nH]c(C2CC2)n1	N	967.8

NCc1c[nH]c(CO)n1:

ion formed	atom	proton affinity (kJ/mol)
NCc1c[nH]c(CO)[nH+]1	N	991.6
[NH3+]Cc1c[nH]c(CO)n1	N	967.2

NCc1c[nH]c(N)n1:

ion formed	atom	proton affinity (kJ/mol)
NCc1c[nH]c(N)[nH+]1	N	993.7
Nc1nc(C[NH3+])c[nH]1	N	969.1
NCc1c[nH]c([NH3+])n1	N	842.6

NCc1c[nH]c(S)n1:

ion formed	atom	proton affinity (kJ/mol)
NCc1c[nH]c(S)[nH+]1	N	972.3
[NH3+]Cc1c[nH]c(S)n1	N	952.7
NCc1c[nH]c([SH2+])n1	S	771.3

NCc1nc(Br)c[nH]1:

ion formed	atom	proton affinity (kJ/mol)
NCc1[nH]cc(Br)[nH+]1	N	952.0

NCc1nc(C(=O)O)c[nH]1:

ion formed	atom	proton affinity (kJ/mol)
NCc1[nH]cc(C(=O)O)[nH+]1	N	953.6
NCc1nc(C(O)=[OH+])c[nH]1	O	889.8
NCc1nc(C(=O)[OH2+])c[nH]1	O	805.9